# Bond strengths, computed (isolated molecules, 298.15 K, ±1.8 kJ/mol)

## C=CCOCCN

{"bond": "C-H", "radicals_formed": "[CH]=CCOCCN + hydrogen atom, [H]", "bond_dissociation_enthalpy_kj_per_mol": 466}
{"bond": "C-H", "radicals_formed": "C=[C]COCCN + hydrogen atom, [H]", "bond_dissociation_enthalpy_kj_per_mol": 454}
{"bond": "N-H", "radicals_formed": "C=CCOCC[NH] + hydrogen atom, [H]", "bond_dissociation_enthalpy_kj_per_mol": 421}
{"bond": "C-C", "radicals_formed": "vinyl radical, [CH]=C + [CH2]OCCN", "bond_dissociation_enthalpy_kj_per_mol": 405}
{"bond": "C-H", "radicals_formed": "C=CCO[CH]CN + hydrogen atom, [H]", "bond_dissociation_enthalpy_kj_per_mol": 400}
{"bond": "C-H", "radicals_formed": "C=CCOC[CH]N + hydrogen atom, [H]", "bond_dissociation_enthalpy_kj_per_mol": 385}
{"bond": "C-O", "radicals_formed": "C=CC[O] + [CH2]CN", "bond_dissociation_enthalpy_kj_per_mol": 365}
{"bond": "C-N", "radicals_formed": "[CH2]COCC=C + amino radical, [NH2]", "bond_dissociation_enthalpy_kj_per_mol": 364}
{"bond": "C-H", "radicals_formed": "C=C[CH]OCCN + hydrogen atom, [H]", "bond_dissociation_enthalpy_kj_per_mol": 337}
{"bond": "C-C", "radicals_formed": "[CH2]OCC=C + [CH2]N", "bond_dissociation_enthalpy_kj_per_mol": 336}
{"bond": "C-O", "radicals_formed": "allyl radical, [CH2]C=C + NCC[O]", "bond_dissociation_enthalpy_kj_per_mol": 295}

## C=CCOCCO

{"bond": "C-H", "radicals_formed": "[CH]=CCOCCO + hydrogen atom, [H]", "bond_dissociation_enthalpy_kj_per_mol": 465}
{"bond": "C-H", "radicals_formed": "C=[C]COCCO + hydrogen atom, [H]", "bond_dissociation_enthalpy_kj_per_mol": 456}
{"bond": "O-H", "radicals_formed": "C=CCOCC[O] + hydrogen atom, [H]", "bond_dissociation_enthalpy_kj_per_mol": 446}
{"bond": "C-C", "radicals_formed": "vinyl radical, [CH]=C + [CH2]OCCO", "bond_dissociation_enthalpy_kj_per_mol": 406}
{"bond": "C-O", "radicals_formed": "[CH2]COCC=C + hydroxyl radical, [OH]", "bond_dissociation_enthalpy_kj_per_mol": 403}
{"bond": "C-H", "radicals_formed": "C=CCO[CH]CO + hydrogen atom, [H]", "bond_dissociation_enthalpy_kj_per_mol": 402}
{"bond": "C-H", "radicals_formed": "C=CCOC[CH]O + hydrogen atom, [H]", "bond_dissociation_enthalpy_kj_per_mol": 397}
{"bond": "C-O", "radicals_formed": "C=CC[O] + [CH2]CO", "bond_dissociation_enthalpy_kj_per_mol": 367}
{"bond": "C-C", "radicals_formed": "[CH2]OCC=C + [CH2]O", "bond_dissociation_enthalpy_kj_per_mol": 357}
{"bond": "C-H", "radicals_formed": "C=C[CH]OCCO + hydrogen atom, [H]", "bond_dissociation_enthalpy_kj_per_mol": 339}
{"bond": "C-O", "radicals_formed": "allyl radical, [CH2]C=C + [O]CCO", "bond_dissociation_enthalpy_kj_per_mol": 298}

## C=CCOCCl

{"bond": "C-H", "radicals_formed": "[CH]=CCOCCl + hydrogen atom, [H]", "bond_dissociation_enthalpy_kj_per_mol": 467}
{"bond": "C-H", "radicals_formed": "C=[C]COCCl + hydrogen atom, [H]", "bond_dissociation_enthalpy_kj_per_mol": 458}
{"bond": "C-C", "radicals_formed": "vinyl radical, [CH]=C + [CH2]OCCl", "bond_dissociation_enthalpy_kj_per_mol": 414}
{"bond": "C-H", "radicals_formed": "C=CCO[CH]Cl + hydrogen atom, [H]", "bond_dissociation_enthalpy_kj_per_mol": 406}
{"bond": "C-O", "radicals_formed": "C=CC[O] + [CH2]Cl", "bond_dissociation_enthalpy_kj_per_mol": 364}
{"bond": "C-Cl", "radicals_formed": "[CH2]OCC=C + chlorine atom, [Cl]", "bond_dissociation_enthalpy_kj_per_mol": 351}
{"bond": "C-H", "radicals_formed": "C=C[CH]OCCl + hydrogen atom, [H]", "bond_dissociation_enthalpy_kj_per_mol": 347}
{"bond": "C-O", "radicals_formed": "allyl radical, [CH2]C=C + [O]CCl", "bond_dissociation_enthalpy_kj_per_mol": 298}

## C=CCOCF

{"bond": "C-F", "radicals_formed": "[CH2]OCC=C + fluorine atom, [F]", "bond_dissociation_enthalpy_kj_per_mol": 485}
{"bond": "C-H", "radicals_formed": "[CH]=CCOCF + hydrogen atom, [H]", "bond_dissociation_enthalpy_kj_per_mol": 466}
{"bond": "C-H", "radicals_formed": "C=[C]COCF + hydrogen atom, [H]", "bond_dissociation_enthalpy_kj_per_mol": 457}
{"bond": "C-H", "radicals_formed": "C=CCO[CH]F + hydrogen atom, [H]", "bond_dissociation_enthalpy_kj_per_mol": 415}
{"bond": "C-C", "radicals_formed": "vinyl radical, [CH]=C + [CH2]OCF", "bond_dissociation_enthalpy_kj_per_mol": 412}
{"bond": "C-O", "radicals_formed": "C=CC[O] + [CH2]F", "bond_dissociation_enthalpy_kj_per_mol": 394}
{"bond": "C-H", "radicals_formed": "C=C[CH]OCF + hydrogen atom, [H]", "bond_dissociation_enthalpy_kj_per_mol": 344}
{"bond": "C-O", "radicals_formed": "allyl radical, [CH2]C=C + [O]CF", "bond_dissociation_enthalpy_kj_per_mol": 287}